Computed geometry (isolated molecules, Å, at the energy minimum)

**COC/C(C)=C/[N+](=O)[O-], C5H9NO3**

18
C5H9NO3
O -2.72 0.21 -2.60
H 3.42 -0.26 -1.43
O 1.54 -0.13 -0.71
H 1.00 -0.93 1.12
C 2.93 -0.20 -0.46
H -0.83 0.13 2.36
N -2.49 0.15 -1.39
C 0.82 -0.05 0.48
H 3.18 -1.09 0.13
C -1.48 0.12 1.49
C -1.09 0.05 -1.02
O -3.35 0.16 -0.52
H 3.28 0.69 0.07
H 1.12 0.83 1.07
H -0.44 -0.00 -1.88
H -2.10 1.02 1.50
H -2.16 -0.72 1.57
C -0.66 0.04 0.24

Rotational constants (GHz): 3.116, 0.868, 0.688

**C#C[C@@H]1N[C@@H]1OC(F)(F)F, C5H4F3NO**

14
C5H4F3NO
O -0.95 0.26 0.16
H 0.26 -3.00 -2.48
F -2.77 -0.06 1.28
F -1.81 1.86 1.46
N 1.47 0.23 0.60
H 1.20 -0.66 0.99
C 0.31 0.88 0.03
C 1.24 0.19 -0.88
F -0.93 0.14 2.39
H 0.27 1.95 0.10
C -1.60 0.55 1.31
C 0.54 -2.09 -2.02
C 0.85 -1.05 -1.50
H 1.94 0.79 -1.44

Rotational constants (GHz): 2.558, 0.869, 0.765

**C#C[C@@H]1N[C@H]1OC(F)(F)F, C5H4F3NO**

14
C5H4F3NO
C -1.16 -1.65 -1.16
F -1.37 -2.41 -0.09
C 0.59 0.88 -0.17
H 3.17 0.99 2.49
N -0.66 1.65 0.01
C 2.43 0.95 1.73
H -0.87 -0.24 1.07
H -0.68 2.08 0.93
O -1.44 -0.35 -0.94
C -0.71 0.23 0.12
H 0.94 0.86 -1.19
F -1.94 -2.07 -2.14
C 1.60 0.90 0.86
F 0.11 -1.84 -1.53

Rotational constants (GHz): 2.849, 0.777, 0.706

**CNc1cnc(C#N)nc1OC(F)(F)F, C7H5F3N4O**

20
C7H5F3N4O
C 2.22 0.13 -0.61
H -2.07 -2.46 -1.17
H -3.13 -2.35 0.24
C -2.10 -2.30 -0.09
F -0.06 3.47 -0.14
C 0.67 -1.52 -0.59
H 0.43 -2.55 -0.81
H -2.18 -0.26 0.49
C -0.28 -0.66 -0.05
F 0.55 2.90 1.85
C 0.19 0.65 0.16
N -1.55 -1.02 0.29
F -1.51 3.37 1.44
O -0.75 1.51 0.68
N 1.92 -1.13 -0.87
N 4.64 0.91 -1.15
H -1.55 -3.11 0.40
N 1.40 1.06 -0.10
C 3.57 0.56 -0.91
C -0.41 2.81 0.95

Rotational constants (GHz): 0.661, 0.540, 0.314

**C[Si](C)(CC#CNO)c1noc2nnccc12, C10H12N4O2Si**

29
C10H12N4O2Si
C 1.91 -0.19 2.30
C -0.15 -0.32 1.44
H -4.10 -0.71 1.04
N 3.82 0.76 1.62
C -1.91 1.50 -0.22
H -2.85 1.62 -0.76
C -1.64 -1.46 -0.95
N -0.15 -0.96 2.58
H 1.38 1.30 -0.68
H -3.25 0.03 2.40
N 3.18 0.04 2.54
H 1.18 -0.54 -4.33
C -3.16 -0.69 1.59
C 3.17 1.19 0.52
C 0.40 -0.86 -2.55
O 2.13 0.59 -3.04
H -1.89 2.24 0.58
H -1.10 1.72 -0.91
H 3.79 1.76 -0.16
H 3.02 0.30 -2.83
H -1.54 -2.46 -0.53
O 1.14 -0.90 3.15
H -2.99 -1.67 2.03
C 1.83 0.95 0.23
N 1.48 -0.65 -3.37
H -2.58 -1.42 -1.50
C -0.52 -1.15 -1.84
Si -1.76 -0.22 0.46
C 1.16 0.21 1.19

Rotational constants (GHz): 0.456, 0.417, 0.251